# Bond dissociation enthalpy by substituent (computed, isolated molecules, 298.15 K, ±2 kJ/mol)

| substituent | molecule | product | bond dissociation enthalpy (kJ/mol) |
| --- | --- | --- | --- |
| methylsulfonyl | C=Cc1ccc(S(C)(=O)=O)s1 | C=Cc1c[c]c(S(C)(=O)=O)s1 + [H] | 491.0 |
| vinyl | C=Cc1ccc(C=C)s1 | C=Cc1[c]cc(C=C)s1 + [H] | 484.0 |
| tert-butyl | C=Cc1ccc(C(C)(C)C)s1 | C=Cc1c[c]c(C(C)(C)C)s1 + [H] | 480.1 |
| trifluoromethyl | C=Cc1ccc(C(F)(F)F)s1 | C=Cc1c[c]c(C(F)(F)F)s1 + [H] | 489.6 |
| nitro | C=Cc1ccc([N+](=O)[O-])s1 | C=Cc1c[c]c([N+](=O)[O-])s1 + [H] | 495.6 |
| benzyl | C=Cc1ccc(Cc2ccccc2)s1 | C=Cc1c[c]c(Cc2ccccc2)s1 + [H] | 482.7 |
| phenyl | C=Cc1ccc(-c2ccccc2)s1 | C=Cc1c[c]c(-c2ccccc2)s1 + [H] | 480.4 |
| hydroxy | C=Cc1ccc(O)s1 | C=Cc1c[c]c(O)s1 + [H] | 487.2 |

| substituent | molecule | product | bond dissociation enthalpy (kJ/mol) |
| --- | --- | --- | --- |
| nitro | CC(=O)NC(N)C(=O)OC[N+](=O)[O-] | CC(=O)NC(N)C(=O)O[CH][N+](=O)[O-] + [H] | 418.6 |
| hydroxy | CC(=O)NC(N)C(=O)OCO | CC(=O)NC(N)C(=O)O[CH]O + [H] | 411.9 |
| acetamido | CC(=O)NCOC(=O)C(N)NC(C)=O | CC(=O)N[CH]OC(=O)C(N)NC(C)=O + [H] | 420.5 |
| aminomethyl | CC(=O)NC(N)C(=O)OCCN | CC(=O)NC(N)C(=O)O[CH]CN + [H] | 419.8 |
| cyclopropyl | CC(=O)NC(N)C(=O)OCC1CC1 | CC(=O)NC(N)C(=O)O[CH]C1CC1 + [H] | 417.9 |
| formyl | CC(=O)NC(N)C(=O)OCC=O | CC(=O)NC(N)C(=O)O[CH]C=O + [H] | 381.4 |
| carbamoyl | CC(=O)NC(N)C(=O)OCC(N)=O | CC(=O)NC(N)C(=O)O[CH]C(N)=O + [H] | 397.5 |
| dimethylamino | CC(=O)NC(N)C(=O)OCN(C)C | CC(=O)NC(N)C(=O)O[CH]N(C)C + [H] | 396.3 |

| substituent | molecule | product | bond dissociation enthalpy (kJ/mol) |
| --- | --- | --- | --- |
| methoxycarbonyl | COC(=O)CC(F)OC | [CH2]C(=O)OC + CO[CH]F | 370.3 |
| H | COC(C)F | CO[CH]F + [CH3] | 392.2 |
| 2-oxopropyl | COC(F)CCC(C)=O | CO[CH]F + [CH2]CC(C)=O | 391.9 |
| methyl | CCC(F)OC | [CH2]C + CO[CH]F | 387.3 |
| 4-methylphenyl | COC(F)Cc1ccc(C)cc1 | CO[CH]F + [CH2]c1ccc(C)cc1 | 337.5 |
| acetyl | COC(F)CC(C)=O | CO[CH]F + [CH2]C(C)=O | 362.3 |
| dimethylphosphino | COC(F)CP(C)C | CO[CH]F + [CH2]P(C)C | 368.1 |